Calculated positions (Å) and forces (kJ/mol/Å, ±0.9), one bond to hydrogen stretched or pressed. Atoms in the order of the SMILES, hydrogens last

molecule,bond,relaxed length (Å),length (Å),"force on H, away from its neighbour (kJ/mol/Å)",energy above the relaxed shape (kJ/mol)
O=C(O)C/C=N/OC(=O)CC(F)(F)F,C10–H20,1.088,1.196,-261.0,15.7
Nc1ccc(CC(=O)CB(O)O)cc1,C4–H18,1.083,0.995,377.1,15.1
C[S@](=O)[C@@H](CO)CC=O,C7–H17,1.095,0.963,606.3,35.2

O=C(O)C/C=N/OC(=O)CC(F)(F)F

atom,x (Å),y (Å),z (Å),Fx (kJ/mol/Å),Fy (kJ/mol/Å),Fz (kJ/mol/Å)
O1,3.828,0.639,0.280,0.4,-0.8,-1.3
C2,3.726,-0.179,-0.594,-0.5,1.1,1.7
O3,4.777,-0.806,-1.150,3.1,1.3,1.5
C4,2.433,-0.630,-1.221,-0.6,-1.6,0.4
C5,1.258,0.004,-0.560,2.2,2.6,-0.2
N6,0.327,-0.759,-0.152,-2.4,0.0,-0.1
O7,-0.689,0.045,0.428,2.9,-0.8,-0.7
C8,-1.764,-0.687,0.829,6.5,7.8,5.2
O9,-1.883,-1.868,0.738,-3.0,-0.6,0.7
C10,-2.795,0.248,1.424,100.6,152.7,143.1
C11,-3.558,1.020,0.374,6.5,10.2,9.2
F12,-4.094,0.211,-0.542,1.0,-1.3,1.2
F13,-4.555,1.705,0.943,-2.1,0.0,-1.2
F14,-2.788,1.900,-0.270,-1.4,-1.0,-2.1
H15,5.567,-0.466,-0.708,-2.7,-1.3,-1.3
H16,2.359,-1.715,-1.169,-0.2,0.9,-0.1
H17,2.468,-0.359,-2.278,-0.4,0.1,-0.9
H18,1.214,1.082,-0.438,-0.1,-1.8,-0.1
H19,-3.509,-0.356,1.976,3.3,5.2,4.6
H20,-2.277,1.042,2.153,-113.3,-172.7,-159.6

Nc1ccc(CC(=O)CB(O)O)cc1

atom,x (Å),y (Å),z (Å),Fx (kJ/mol/Å),Fy (kJ/mol/Å),Fz (kJ/mol/Å)
N1,-0.209,2.563,-3.188,-1.2,-0.4,-1.2
C2,-0.029,1.439,-2.381,0.4,0.1,-0.5
C3,1.108,1.314,-1.580,-4.4,-0.8,-2.4
C4,1.312,0.172,-0.820,-295.1,25.4,-207.7
C5,0.395,-0.880,-0.838,-5.8,2.4,-3.4
C6,0.615,-2.090,0.037,3.9,2.2,-0.4
C7,0.582,-1.664,1.488,1.8,-1.1,0.4
O8,1.590,-1.701,2.174,-1.8,0.3,-1.4
C9,-0.716,-1.140,2.038,-3.0,-1.3,0.0
B10,-0.538,0.206,2.860,1.1,-1.6,0.5
O11,-1.592,1.064,2.922,-0.1,1.8,1.3
O12,0.613,0.495,3.515,-2.4,2.0,0.2
C13,-0.734,-0.750,-1.640,-2.2,-1.4,-0.8
C14,-0.946,0.388,-2.407,-0.6,0.1,0.6
H15,-1.169,2.751,-3.427,0.2,0.4,-0.2
H16,0.251,3.392,-2.850,0.6,1.1,0.1
H17,1.835,2.117,-1.554,-1.1,-2.0,0.5
H18,2.124,0.105,-0.248,308.2,-24.9,215.8
H19,1.580,-2.556,-0.156,-1.5,-0.1,0.6
H20,-0.177,-2.819,-0.140,-1.2,-1.0,0.0
H21,-1.476,-1.045,1.264,1.7,-0.1,1.3
H22,-1.071,-1.890,2.755,1.1,1.7,-1.6
H23,-1.387,1.825,3.470,-0.7,-1.1,-1.1
H24,1.262,-0.206,3.361,2.0,-1.6,-0.3
H25,-1.463,-1.551,-1.671,-0.5,0.1,-0.4
H26,-1.829,0.464,-3.030,0.7,-0.1,0.4

C[S@](=O)[C@@H](CO)CC=O

atom,x (Å),y (Å),z (Å),Fx (kJ/mol/Å),Fy (kJ/mol/Å),Fz (kJ/mol/Å)
C1,1.903,-1.225,-0.540,1.0,-2.7,3.0
S2,0.616,-1.064,0.695,0.3,3.3,0.7
O3,-0.222,-2.299,0.610,-1.5,-3.0,-0.8
C4,-0.338,0.281,-0.141,5.9,3.8,-10.3
C5,-1.613,-0.315,-0.725,-1.4,3.7,1.7
O6,-1.342,-1.312,-1.680,-0.4,-1.4,-1.0
C7,-0.628,1.377,0.866,258.3,214.1,-465.7
C8,0.609,2.109,1.306,7.7,-0.8,-15.4
O9,1.717,1.850,0.898,-3.2,3.1,3.7
H10,2.475,-0.300,-0.551,0.7,0.8,-0.3
H11,2.528,-2.060,-0.230,-0.4,1.7,-1.0
H12,1.442,-1.424,-1.504,-0.6,0.1,-1.4
H13,0.289,0.664,-0.945,-0.2,-2.1,-0.8
H14,-2.238,-0.706,0.083,-0.5,-0.1,-0.6
H15,-2.165,0.481,-1.226,1.4,-2.0,1.3
H16,-1.047,-2.073,-1.160,0.4,-0.6,-0.2
H17,-1.063,1.028,1.651,-274.3,-221.9,493.1
H18,-1.320,2.116,0.448,6.0,3.4,-8.8
H19,0.457,2.920,2.037,0.7,1.0,2.7